Distorted molecules, computed positions (Å), relaxed positions (Å), forces (eV/Å, ±0.009) and work on the way back, half of force times distance (eV). Atoms in the order of the SMILES, hydrogens last

[SiH3]OC[C@H]1CO1

Si1: at (1.254, 0.066, 1.894); relaxed (1.185, 0.166, 1.894); force (-0.262, 4.459, 0.011); work (0.232)
O2: at (1.300, 0.775, 0.371); relaxed (1.377, 0.710, 0.354); force (0.242, -2.024, -0.054); work (0.076)
C3: at (0.785, 0.029, -0.764); relaxed (0.742, 0.117, -0.761); force (-1.934, 5.764, 0.820); work (0.296)
C4: at (-0.683, 0.399, -0.871); relaxed (-0.716, 0.450, -0.800); force (0.530, 4.933, 2.729); work (0.214)
C5: at (-1.642, -0.489, -1.232); relaxed (-1.687, -0.526, -1.288); force (-5.127, -4.101, -1.620); work (0.237)
O6: at (-1.578, -0.217, 0.190); relaxed (-1.523, -0.301, 0.114); force (1.305, -0.509, -1.364); work (0.109)
H7: at (0.013, 0.601, 2.525); relaxed (-0.065, 0.646, 2.507); force (0.258, -0.291, 0.097); work (-0.017)
H8: at (1.228, -1.294, 1.986); relaxed (1.196, -1.312, 1.902); force (0.208, -2.605, -0.202); work (0.029)
H9: at (2.423, 0.736, 2.575); relaxed (2.334, 0.693, 2.644); force (-0.367, -0.598, -0.163); work (0.024)
H10: at (1.222, 0.528, -1.605); relaxed (1.235, 0.496, -1.657); force (0.751, -0.521, -0.729); work (0.032)
H11: at (0.836, -0.972, -0.704); relaxed (0.852, -0.972, -0.734); force (0.787, -3.486, 0.186); work (0.004)
H12: at (-1.058, 1.508, -0.817); relaxed (-0.965, 1.504, -0.841); force (1.693, -1.909, -0.657); work (0.090)
H13: at (-2.705, -0.260, -1.660); relaxed (-2.627, -0.182, -1.698); force (2.323, -0.036, 0.495); work (0.080)
H14: at (-1.305, -1.517, -1.544); relaxed (-1.337, -1.489, -1.638); force (-0.405, 0.926, 0.454); work (-0.002)

Sum of the work: 1.402 eV. Energy above the relaxed shape: 1.377 eV

COC(=O)[C@H](O)/C=C/S(C)(=O)=O

C1: at (-3.521, -1.696, -0.618); relaxed (-3.411, -1.798, -0.583); force (7.463, -5.634, 2.154); work (0.735)
O2: at (-2.364, -1.216, 0.280); relaxed (-2.330, -1.252, 0.192); force (-0.434, 3.178, -1.220); work (-0.011)
C3: at (-2.157, 0.195, 0.205); relaxed (-2.243, 0.071, 0.171); force (-6.595, -1.781, -2.342); work (0.434)
O4: at (-3.034, 0.912, -0.445); relaxed (-2.997, 0.812, -0.406); force (4.525, -2.679, 2.910); work (0.274)
C5: at (-0.982, 0.712, 0.990); relaxed (-1.055, 0.584, 0.974); force (-2.124, -4.104, 1.049); work (0.332)
O6: at (-1.100, 2.019, 0.842); relaxed (-1.052, 1.981, 0.958); force (11.439, 0.594, 6.515); work (0.641)
C7: at (0.105, -0.058, 0.366); relaxed (0.216, 0.000, 0.428); force (6.194, 7.192, -1.906); work (0.493)
C8: at (1.242, 0.782, -0.120); relaxed (1.174, 0.747, -0.111); force (-4.281, -2.214, -0.055); work (0.184)
S9: at (2.603, -0.035, -0.961); relaxed (2.589, -0.024, -0.804); force (-3.829, -8.789, 22.875); work (1.774)
C10: at (3.916, 0.535, 0.072); relaxed (3.900, 0.521, 0.246); force (-1.594, -1.604, 4.044); work (0.376)
O11: at (2.959, 0.534, -2.004); relaxed (2.801, 0.547, -2.101); force (4.516, 9.534, -22.085); work (0.776)
O12: at (2.510, -1.436, -0.640); relaxed (2.459, -1.444, -0.649); force (-0.777, 0.179, -1.499); work (0.026)
H13: at (-3.275, -1.506, -1.621); relaxed (-3.304, -1.506, -1.623); force (-0.121, 0.329, -1.048); work (0.003)
H14: at (-4.370, -1.465, -0.213); relaxed (-4.362, -1.437, -0.200); force (-4.810, 1.902, 1.802); work (0.019)
H15: at (-3.301, -2.932, -0.274); relaxed (-3.331, -2.872, -0.472); force (-1.025, 3.421, -1.694); work (0.286)
H16: at (-1.026, 0.251, 2.071); relaxed (-1.183, 0.219, 1.999); force (-0.345, 1.283, -1.523); work (0.061)
H17: at (-1.792, 2.170, 0.427); relaxed (-1.800, 2.247, 0.406); force (-10.154, 2.553, -6.120); work (0.203)
H18: at (0.327, -1.017, 0.606); relaxed (0.332, -1.076, 0.474); force (0.038, -2.945, 0.267); work (0.069)
H19: at (1.112, 1.909, -0.222); relaxed (1.113, 1.821, -0.198); force (0.267, -1.705, 0.096); work (0.076)
H20: at (3.879, 1.627, 0.182); relaxed (3.933, 1.607, 0.235); force (0.401, -0.528, -0.102); work (0.013)
H21: at (4.825, 0.065, -0.223); relaxed (4.813, 0.112, -0.180); force (0.776, 0.204, -0.800); work (-0.017)
H22: at (3.701, -0.031, 1.078); relaxed (3.737, 0.137, 1.247); force (0.471, 1.616, -1.320); work (0.033)

Sum of the work: 6.782 eV. Energy above the relaxed shape: 6.656 eV